# Conformers, calculated (gas phase, atoms numbered as in the SMILES, hydrogens last, machine-learned potential, ±0.4 kJ/mol)

## C=CCCOC(=N)CC

conformer: shape | relative energy (kJ/mol)
- 1: C1-C2-C3-C4 -123°; C2-C3-C4-O5 64°; C3-C4-O5-C6 -177°; C4-O5-C6-N7 -2°; O5-C6-C8-C9 -63° | 0.0
- 2: C1-C2-C3-C4 -115°; C2-C3-C4-O5 -178°; C3-C4-O5-C6 83°; C4-O5-C6-N7 -1°; O5-C6-C8-C9 -64° | 0.6
- 3: C1-C2-C3-C4 122°; C2-C3-C4-O5 -66°; C3-C4-O5-C6 179°; C4-O5-C6-N7 0°; O5-C6-C8-C9 -62° | 0.8
- 4: C1-C2-C3-C4 -115°; C2-C3-C4-O5 -173°; C3-C4-O5-C6 -81°; C4-O5-C6-N7 -2°; O5-C6-C8-C9 -66° | 1.2
- 5: C1-C2-C3-C4 0°; C2-C3-C4-O5 69°; C3-C4-O5-C6 -179°; C4-O5-C6-N7 -1°; O5-C6-C8-C9 -66° | 1.7

## C=CCCOC(=N)CC(F)(F)F

- 1: C1-C2-C3-C4 121°; C2-C3-C4-O5 64°; C3-C4-O5-C6 -174°; C4-O5-C6-N7 -3°; O5-C6-C8-C9 -87° | 0.0
- 2: C1-C2-C3-C4 -118°; C2-C3-C4-O5 -59°; C3-C4-O5-C6 -81°; C4-O5-C6-N7 -3°; O5-C6-C8-C9 -98° | 0.2
- 3: C1-C2-C3-C4 -120°; C2-C3-C4-O5 -63°; C3-C4-O5-C6 -177°; C4-O5-C6-N7 -2°; O5-C6-C8-C9 -95° | 0.3
- 4: C1-C2-C3-C4 118°; C2-C3-C4-O5 175°; C3-C4-O5-C6 -178°; C4-O5-C6-N7 -2°; O5-C6-C8-C9 -101° | 0.3
- 5: C1-C2-C3-C4 -123°; C2-C3-C4-O5 65°; C3-C4-O5-C6 -173°; C4-O5-C6-N7 -3°; O5-C6-C8-C9 -98° | 0.8